## Computed proton affinities (gas phase, 298.15 K, from a machine-learned potential, ±0.019 eV)

### NCCCC(O)CO

ion formed: atom, proton affinity (eV)
- [NH3+]CCCC(O)CO: N, 10.078

### SCCC(Br)CBr

- [SH2+]CCC(Br)CBr: S, 8.216

### C#CC(CN)CN

- C#CC(CN)C[NH3+]: N, 10.129

### C#CCC(C)CN

- C#CCC(C)C[NH3+]: N, 9.756

### C#CCC(F)CN

- C#CCC(F)C[NH3+]: N, 9.526

### C=C(C)C(C)CN

- C=C(C)C(C)C[NH3+]: N, 9.715

### C=CCC(C)CN

- C=CCC(C)C[NH3+]: N, 9.773

### C=CCC(CN)CCC

- C=CCC(C[NH3+])CCC: N, 9.838

### C=CCC(CN)OC

- C=CCC(C[NH3+])OC: N, 9.916

### C=CCCC(CN)CN

- C=CCCC(CN)C[NH3+]: N, 10.232

### C=CCCC(F)CN

- C=CCCC(F)C[NH3+]: N, 9.611

### CC#CC(C)CN

- CC#CC(C)C[NH3+]: N, 9.695